Calculated electron affinities of radicals (isolated molecules, 298.15 K, from a machine-learned potential, ±2 kJ/mol)

| radical | anion | electron affinity (kJ/mol) |
| --- | --- | --- |
| c1nnc2c(n1)N=N[N]2 | c1nnc2[n-]nnc2n1 | 426 |